Calculated bond strengths (isolated molecules, 298.15 K, some bonds left out, machine-learned potential, ±1.9 kJ/mol)

C=CNC(O)C(=O)O:

bond	radicals formed	bond dissociation enthalpy (kJ/mol)
C-N	C=C[NH] + O=C(O)[CH]O	248.8
C-O	C=CN[CH]C(=O)O + hydroxyl radical, [OH]	320.5
C-H	C=CN[C](O)C(=O)O + hydrogen atom, [H]	323.4
C-C	C=CN[CH]O + O=[C]O	358.0
N-H	C=C[N]C(O)C(=O)O + hydrogen atom, [H]	362.0
C-N	vinyl radical, [CH]=C + [NH]C(O)C(=O)O	417.7
O-H	C=CNC([O])C(=O)O + hydrogen atom, [H]	451.2
C-H	C=[C]NC(O)C(=O)O + hydrogen atom, [H]	456.8
C-O	C=CNC(O)[C]=O + hydroxyl radical, [OH]	465.0
C-H	[CH]=CNC(O)C(=O)O + hydrogen atom, [H]	474.4

C=CNC(S)C(=O)O:

bond	radicals formed	bond dissociation enthalpy (kJ/mol)
C-S	C=CN[CH]C(=O)O + sulfanyl radical, [SH]	219.9
C-N	C=C[NH] + O=C(O)[CH]S	236.9
C-H	C=CN[C](S)C(=O)O + hydrogen atom, [H]	322.3
C-C	C=CN[CH]S + O=[C]O	332.9
S-H	C=CNC([S])C(=O)O + hydrogen atom, [H]	369.5
N-H	C=C[N]C(S)C(=O)O + hydrogen atom, [H]	370.0
C-N	vinyl radical, [CH]=C + [NH]C(S)C(=O)O	417.9
C-H	C=[C]NC(S)C(=O)O + hydrogen atom, [H]	451.9
C-O	C=CNC(S)[C]=O + hydroxyl radical, [OH]	459.8
C-H	[CH]=CNC(S)C(=O)O + hydrogen atom, [H]	477.3

CC#CC(NC)C(=O)O:

bond	radicals formed	bond dissociation enthalpy (kJ/mol)
C-N	CC#C[CH]C(=O)O + C[NH]	278.2
C-H	CC#C[C](NC)C(=O)O + hydrogen atom, [H]	293.4
C-C	CC#C[CH]NC + O=[C]O	303.7
C-N	CC#CC([NH])C(=O)O + methyl radical, [CH3]	352.9
C-H	[CH2]C#CC(NC)C(=O)O + hydrogen atom, [H]	384.1
C-H	[CH2]NC(C#CC)C(=O)O + hydrogen atom, [H]	396.0
N-H	CC#CC([N]C)C(=O)O + hydrogen atom, [H]	403.0
C-C	[C]#CC + CN[CH]C(=O)O	419.6
C-O	CC#CC([C]=O)NC + hydroxyl radical, [OH]	455.4
C-C	methyl radical, [CH3] + [C]#CC(NC)C(=O)O	528.4

CC(=O)C(N)C(=O)O:

bond	radicals formed	bond dissociation enthalpy (kJ/mol)
C-C	acetyl radical, C[C]=O + N[CH]C(=O)O	271.9
C-H	CC(=O)[C](N)C(=O)O + hydrogen atom, [H]	302.4
C-N	CC(=O)[CH]C(=O)O + amino radical, [NH2]	335.6
C-C	methyl radical, [CH3] + NC([C]=O)C(=O)O	370.9
C-H	[CH2]C(=O)C(N)C(=O)O + hydrogen atom, [H]	401.1
N-H	CC(=O)C([NH])C(=O)O + hydrogen atom, [H]	431.4
C-O	CC(=O)C(N)[C]=O + hydroxyl radical, [OH]	469.9

CC(=O)OC(N)C(=O)O:

bond	radicals formed	bond dissociation enthalpy (kJ/mol)
C-O	CC([O])=O + N[CH]C(=O)O	297.1
C-N	CC(=O)O[CH]C(=O)O + amino radical, [NH2]	349.0
C-H	CC(=O)O[C](N)C(=O)O + hydrogen atom, [H]	358.3
C-C	CC(=O)O[CH]N + O=[C]O	361.9
C-C	methyl radical, [CH3] + NC(O[C]=O)C(=O)O	399.2
C-H	[CH2]C(=O)OC(N)C(=O)O + hydrogen atom, [H]	413.4
C-O	acetyl radical, C[C]=O + NC([O])C(=O)O	422.3
N-H	CC(=O)OC([NH])C(=O)O + hydrogen atom, [H]	436.3
C-O	CC(=O)OC(N)[C]=O + hydroxyl radical, [OH]	459.2
O-H	CC(=O)OC(N)C([O])=O + hydrogen atom, [H]	461.3

CC(C)(C)C(N)C(=O)O:

bond	radicals formed	bond dissociation enthalpy (kJ/mol)
C-C	tert-butyl radical, C[C](C)C + N[CH]C(=O)O	277.3
C-N	CC(C)(C)[CH]C(=O)O + amino radical, [NH2]	335.5
C-H	CC(C)(C)[C](N)C(=O)O + hydrogen atom, [H]	335.7
C-C	CC(C)(C)[CH]N + O=[C]O	356.3
C-C	methyl radical, [CH3] + C[C](C)C(N)C(=O)O	366.1
N-H	CC(C)(C)C([NH])C(=O)O + hydrogen atom, [H]	422.9
C-H	[CH2]C(C)(C)C(N)C(=O)O + hydrogen atom, [H]	425.5
C-O	CC(C)(C)C(N)[C]=O + hydroxyl radical, [OH]	451.6

CC(C)C(N)C(=O)O:

bond	radicals formed	bond dissociation enthalpy (kJ/mol)
C-C	isopropyl radical, C[CH]C + N[CH]C(=O)O	286.2
C-H	CC(C)[C](N)C(=O)O + hydrogen atom, [H]	331.4
C-N	CC(C)[CH]C(=O)O + amino radical, [NH2]	335.6
C-C	CC(C)[CH]N + O=[C]O	359.5
C-C	methyl radical, [CH3] + C[CH]C(N)C(=O)O	368.7
C-H	C[C](C)C(N)C(=O)O + hydrogen atom, [H]	410.7
N-H	CC(C)C([NH])C(=O)O + hydrogen atom, [H]	422.1
C-H	[CH2]C(C)C(N)C(=O)O + hydrogen atom, [H]	425.0
C-O	CC(C)C(N)[C]=O + hydroxyl radical, [OH]	454.1

CN(C)C(N)C(=O)O:

bond	radicals formed	bond dissociation enthalpy (kJ/mol)
C-N	C[N]C + N[CH]C(=O)O	255.1
C-N	CN(C)[CH]C(=O)O + amino radical, [NH2]	290.5
C-N	methyl radical, [CH3] + C[N]C(N)C(=O)O	326.1
C-H	CN(C)[C](N)C(=O)O + hydrogen atom, [H]	328.8
C-C	CN(C)[CH]N + O=[C]O	350.0
C-H	[CH2]N(C)C(N)C(=O)O + hydrogen atom, [H]	388.5
N-H	CN(C)C([NH])C(=O)O + hydrogen atom, [H]	415.1
C-O	CN(C)C(N)[C]=O + hydroxyl radical, [OH]	453.3